A distorted molecule, computed positions (Å), relaxed positions (Å), forces (kJ/mol/Å, ±0.9) and work on the way back, half of force times distance (kJ/mol). Atoms in the order of the SMILES, hydrogens last

C[S@@](=O)/C=C/C=C/C=C/C1CCC1

atom  x (Å)   y (Å)   z (Å)   x0 (Å)  y0 (Å)  z0 (Å)  Fx (kJ/mol/Å)  Fy (kJ/mol/Å)  Fz (kJ/mol/Å)  work (kJ/mol)
C1    1.908   3.687   4.940   1.915   3.626   4.908   154.8          -447.6         -398.2         20.6
S2    0.605   2.450   4.995   0.575   2.438   5.094   -93.2          165.4          362.0          18.3
O3    -0.650  3.116   4.606   -0.661  3.113   4.639   -30.5          27.5           -31.2          -0.4
C4    1.087   1.454   3.799   1.100   1.360   3.792   144.9          -239.6         -268.1         13.1
C5    0.270   1.178   2.761   0.300   1.163   2.736   93.2           -45.9          -30.4          2.1
C6    0.592   0.255   1.699   0.605   0.270   1.642   -54.1          -18.8          -147.2         3.7
C7    -0.220  0.082   0.583   -0.211  0.111   0.582   -65.7          279.2          378.2          3.6
C8    0.063   -0.704  -0.466  0.071   -0.763  -0.533  102.5          -457.9         -560.5         32.7
C9    -0.800  -0.894  -1.596  -0.741  -0.898  -1.595  617.1          -164.4         217.8          18.6
C10   -0.414  -1.773  -2.763  -0.476  -1.772  -2.761  -357.4         148.6          -2.4           11.2
C11   -0.513  -1.218  -4.187  -0.528  -1.152  -4.183  -46.7          395.6          -70.0          13.3
C12   -1.223  -2.404  -4.697  -1.166  -2.463  -4.686  308.0          -218.5         242.9          16.6
C13   -1.602  -2.683  -3.244  -1.581  -2.756  -3.229  235.3          -367.7         71.4           16.4
H14   1.778   4.375   5.613   1.763   4.397   5.659   -82.4          350.9          379.0          13.2
H15   2.880   3.140   5.057   2.866   3.123   5.073   -77.7          61.7           -6.0           0.0
H16   1.814   4.082   3.940   1.860   4.045   3.905   24.5           33.9           -30.0          0.5
H17   2.026   0.893   3.937   2.040   0.843   3.945   -43.5          40.1           0.8            -1.3
H18   -0.640  1.727   2.698   -0.631  1.722   2.703   -64.6          25.1           -4.9           -0.4
H19   1.553   -0.274  1.625   1.535   -0.288  1.687   -34.0          25.0           55.9           1.9
H20   -1.162  0.660   0.504   -1.139  0.674   0.547   48.8           -30.7          29.8           1.0
H21   1.041   -1.380  -0.504  0.997   -1.330  -0.498  -191.9         158.1          35.3           8.3
H22   -1.608  -0.309  -1.588  -1.664  -0.323  -1.622  -325.7         183.2          -47.7          8.6
H23   0.474   -2.309  -2.692  0.465   -2.309  -2.628  140.3          -93.5          70.7           1.6
H24   0.374   -0.792  -4.666  0.408   -0.820  -4.624  5.9            -43.3          -0.8           0.7
H25   -1.266  -0.371  -4.251  -1.247  -0.332  -4.210  77.8           -56.8          52.0           0.7
H26   -1.966  -2.405  -5.353  -1.949  -2.396  -5.437  -289.1         59.7           -276.9         9.4
H27   -0.496  -3.136  -5.000  -0.405  -3.164  -5.027  25.7           -49.5          -32.1          2.3
H28   -1.506  -3.778  -2.846  -1.531  -3.779  -2.866  -39.5          174.1          -81.6          1.2
H29   -2.565  -2.358  -3.079  -2.568  -2.346  -3.012  -182.4         106.3          91.9           4.0

Sum of the work: 221.5 kJ/mol. Energy above the relaxed shape: 215.2 kJ/mol